# Bonds broken and formed, computed (isolated molecules, 298.15 K, bond dissociation enthalpies in kJ/mol, machine-learned potential, ±2 kJ/mol)

CC#CC=CCC=O + ClCl (chlorine) -> O=CCC=CCl + CC#CCl; broken C-C in CC#CC=CCC=O 580.3, Cl-Cl in ClCl (chlorine) 242.0; formed C-Cl in O=CCC=CCl 401.7, C-Cl in CC#CCl 458.8; ΔH 822.3 - 860.5 = -38.2 kJ/mol